A molecule relaxed and distorted: calculated positions (Å); atoms in the order of the SMILES, hydrogens last

## CS[C@H]1CC[C@H]1OC(F)(F)F

8.476 eV higher:
atom x y z
C1 -1.717 -1.889 -1.489
S2 -0.982 -0.034 -1.878
C3 0.638 -0.044 -0.917
C4 1.289 1.088 -1.210
C5 0.649 1.699 0.158
C6 0.405 0.180 0.417
O7 -0.587 -0.366 1.006
C8 -0.634 -0.137 2.389
F9 -0.614 1.121 2.887
F10 0.194 -1.050 2.974
F11 -1.492 -0.624 2.926
H12 -1.757 -1.750 -0.411
H13 -2.500 -1.850 -2.148
H14 -1.070 -2.520 -2.036
H15 1.151 -1.094 -1.400
H16 1.207 1.606 -2.164
H17 2.429 1.112 -0.990
H18 -0.142 2.105 -0.069
H19 1.545 2.254 0.776
H20 1.594 -0.467 0.991

Relaxed:
atom x y z
C1 -1.599 -1.685 -1.558
S2 -0.892 -0.076 -1.951
C3 0.658 -0.172 -1.050
C4 1.402 1.184 -1.184
C5 0.790 1.618 0.169
C6 0.584 0.128 0.457
O7 -0.611 -0.307 1.108
C8 -0.633 -0.143 2.433
F9 -0.511 1.138 2.799
F10 0.353 -0.807 3.053
F11 -1.785 -0.598 2.892
H12 -1.831 -1.761 -0.501
H13 -2.514 -1.772 -2.139
H14 -0.917 -2.479 -1.853
H15 1.191 -1.077 -1.334
H16 1.158 1.780 -2.059
H17 2.480 1.047 -1.128
H18 -0.170 2.107 0.021
H19 1.399 2.186 0.863
H20 1.444 -0.309 0.964